Deprotonation enthalpies (calculated, gas phase, 298.15 K, from a machine-learned potential, ±0.02 eV)

CC(C)(CO)c1ccccc1

ion formed: atom, deprotonation enthalpy (eV)
CC(C)(C[O-])c1ccccc1: O, 16.027

O=C1CCCC1C1CC1

O=C1CCC[C-]1C1CC1: C, 15.769
O=C1[CH-]CCC1C1CC1: C, 15.798

CN(C)C1CCCCC1S(C)(=O)=O

[CH2-]S(=O)(=O)C1CCCCC1N(C)C: C, 15.957
CN(C)C1CCCC[C-]1S(C)(=O)=O: C, 15.990